**Conformers (calculated, isolated molecules, atoms numbered as in the SMILES, hydrogens last, ±0.1 kcal/mol)**

CS[C@@]1(N(C)C)[C@@H]2Cc3ncnnc3[C@](O)(F)[C@H]2[C@@H]1C:

conformer: shape | ΔE (kcal/mol)
1: C1-S2-C3-N4 93°; S2-C3-N4-C5 60°; C14-C15-O16-H34 -47° | 0.00
2: C1-S2-C3-N4 -91°; S2-C3-N4-C5 62°; C14-C15-O16-H34 -48° | 0.38
3: C1-S2-C3-N4 170°; S2-C3-N4-C5 -63°; C14-C15-O16-H34 -48° | 0.74

CS[C@@]1(N(C)C)CC[C@H](Cl)C[C@@H]1N(C)C:

1: C1-S2-C3-N4 -90°; S2-C3-N4-C5 -39°; C11-C12-N13-C14 102°; S2 on C3 equatorial; N4 on C3 axial; Cl10 on C9 equatorial; N13 on C12 equatorial | 0.00
2: C1-S2-C3-N4 80°; S2-C3-N4-C5 -49°; C11-C12-N13-C14 -32°; S2 on C3 equatorial; N4 on C3 axial; Cl10 on C9 equatorial; N13 on C12 equatorial | 0.70
3: C1-S2-C3-N4 -163°; S2-C3-N4-C5 76°; C11-C12-N13-C14 122°; S2 on C3 equatorial; N4 on C3 axial; Cl10 on C9 equatorial; N13 on C12 equatorial | 0.82
4: C1-S2-C3-N4 -73°; S2-C3-N4-C5 -45°; C11-C12-N13-C14 71° | 4.47

CS[C@@]1(N(C)CO/C(=N/O)NO)CC[C@H](CO)C[C@@H]1OC(F)(F)F:

1: C1-S2-C3-N4 -93°; S2-C3-N4-C5 60°; C3-N4-C6-O7 -179°; N4-C6-O7-C8 78°; C6-O7-C8-N9 -13°; S2 on C3 equatorial; N4 on C3 axial; C16 on C15 equatorial; O20 on C19 equatorial; hydrogen bond O10-H···O17 2.13 Å; hydrogen bond O17-H···N9 1.96 Å | 0.00
2: C1-S2-C3-N4 -169°; S2-C3-N4-C5 -136°; C3-N4-C6-O7 86°; N4-C6-O7-C8 -175°; C6-O7-C8-N9 -5°; S2 on C3 equatorial; N4 on C3 axial; C16 on C15 equatorial; O20 on C19 equatorial | 4.33
3: C1-S2-C3-N4 -56°; S2-C3-N4-C5 179°; C3-N4-C6-O7 -72°; N4-C6-O7-C8 -169°; C6-O7-C8-N9 -11°; hydrogen bond O12-H···O10 2.09 Å | 9.54

CS[C@@]1(N(C)CO/C(=N\O)NO)CC[C@@H](CO)C[C@H]1OC(F)(F)F:

1: C1-S2-C3-N4 -73°; S2-C3-N4-C5 -31°; C3-N4-C6-O7 -80°; N4-C6-O7-C8 157°; C6-O7-C8-N9 37°; S2 on C3 axial; N4 on C3 equatorial; C16 on C15 equatorial; O20 on C19 equatorial | 0.00
2: C1-S2-C3-N4 83°; S2-C3-N4-C5 -45°; C3-N4-C6-O7 -73°; N4-C6-O7-C8 147°; C6-O7-C8-N9 40°; S2 on C3 axial; N4 on C3 equatorial; C16 on C15 equatorial; O20 on C19 equatorial | 0.29
3: C1-S2-C3-N4 -70°; S2-C3-N4-C5 112°; C3-N4-C6-O7 93°; N4-C6-O7-C8 144°; C6-O7-C8-N9 42°; S2 on C3 axial; N4 on C3 equatorial; C16 on C15 equatorial; O20 on C19 equatorial | 1.46
4: C1-S2-C3-N4 -64°; S2-C3-N4-C5 -38°; C3-N4-C6-O7 71°; N4-C6-O7-C8 68°; C6-O7-C8-N9 -145°; S2 on C3 axial; N4 on C3 equatorial; C16 on C15 equatorial; O20 on C19 equatorial | 2.10
5: C1-S2-C3-N4 -75°; S2-C3-N4-C5 -164°; C3-N4-C6-O7 -75°; N4-C6-O7-C8 146°; C6-O7-C8-N9 48°; S2 on C3 axial; N4 on C3 equatorial; C16 on C15 equatorial; O20 on C19 equatorial | 4.64

CS[C@@]1(N(C)c2cccc([C@@H](C)Cl)c2)CCC[C@H]1F:

1: C1-S2-C3-N4 52°; S2-C3-N4-C5 65°; C3-N4-C6-C7 84°; C9-C10-C11-C12 113° | 0.00
2: C1-S2-C3-N4 52°; S2-C3-N4-C5 67°; C3-N4-C6-C7 -99°; C9-C10-C11-C12 119° | 0.10
3: C1-S2-C3-N4 83°; S2-C3-N4-C5 68°; C3-N4-C6-C7 101°; C9-C10-C11-C12 -68° | 0.31
4: C1-S2-C3-N4 84°; S2-C3-N4-C5 67°; C3-N4-C6-C7 99°; C9-C10-C11-C12 120° | 0.91
5: C1-S2-C3-N4 -62°; S2-C3-N4-C5 -69°; C3-N4-C6-C7 -84°; C9-C10-C11-C12 -61° | 1.34

CS[C@@]1(N(CC=O)[C@@H](N)c2c[nH]nc2C(=O)CS)C[C@@H]1NO:

1: C1-S2-C3-N4 131°; S2-C3-N4-C5 75°; C3-N4-C5-C6 150°; N4-C5-C6-O7 157°; C3-N4-C8-N9 -170°; hydrogen bond N9-H···O16 2.09 Å; hydrogen bond N21-H···N4 2.30 Å | 0.00
2: C1-S2-C3-N4 93°; S2-C3-N4-C5 86°; C3-N4-C5-C6 144°; N4-C5-C6-O7 -34°; C3-N4-C8-N9 175°; hydrogen bond O22-H···O7 2.07 Å | 0.67
3: C1-S2-C3-N4 86°; S2-C3-N4-C5 80°; C3-N4-C5-C6 -69°; N4-C5-C6-O7 -165°; C3-N4-C8-N9 97°; hydrogen bond N9-H···O16 2.20 Å | 0.94
4: C1-S2-C3-N4 -97°; S2-C3-N4-C5 -51°; C3-N4-C5-C6 81°; N4-C5-C6-O7 69°; C3-N4-C8-N9 -176° | 3.28
5: C1-S2-C3-N4 -64°; S2-C3-N4-C5 98°; C3-N4-C5-C6 109°; N4-C5-C6-O7 -8°; C3-N4-C8-N9 86°; hydrogen bond N9-H···O16 1.97 Å | 3.56